## Computed conformers of CSc1n[nH]c(C[C@]23CCC[C@H]2CC[C@H](NO)S3)n1 (gas phase, atoms numbered as in the SMILES, hydrogens last, ±0.1 kcal/mol)

{"conformer": "1", "shape": "C1-S2-C3-N4 0°; N5-C6-C7-C8 -56°; C6-C7-C8-C9 -51°; C14-C15-N16-O17 73°; C15-N16-O17-H39 -127°; C7 on C8 axial; C9 on C8 equatorial; C11 on C12 axial; N16 on C15 axial", "delta_e_kcal_per_mol": 0.00}
{"conformer": "2", "shape": "C1-S2-C3-N4 -1°; N5-C6-C7-C8 -84°; C6-C7-C8-C9 -63°; C14-C15-N16-O17 -174°; C15-N16-O17-H39 -125°; C7 on C8 axial; C9 on C8 equatorial; C11 on C12 axial; N16 on C15 axial; hydrogen bond N5-H···O17 2.02 Å", "delta_e_kcal_per_mol": 0.05}
{"conformer": "3", "shape": "C1-S2-C3-N4 179°; N5-C6-C7-C8 -111°; C6-C7-C8-C9 -73°; C14-C15-N16-O17 162°; C15-N16-O17-H39 70°; C7 on C8 axial; C9 on C8 equatorial; C11 on C12 axial; N16 on C15 axial", "delta_e_kcal_per_mol": 1.43}
{"conformer": "4", "shape": "C1-S2-C3-N4 180°; N5-C6-C7-C8 -101°; C6-C7-C8-C9 59°; C14-C15-N16-O17 74°; C15-N16-O17-H39 -124°; C7 on C8 axial; C9 on C8 equatorial; C11 on C12 axial; N16 on C15 axial", "delta_e_kcal_per_mol": 1.88}
{"conformer": "5", "shape": "C1-S2-C3-N4 179°; N5-C6-C7-C8 -91°; C6-C7-C8-C9 -62°; C14-C15-N16-O17 173°; C15-N16-O17-H39 -43°; C7 on C8 axial; C9 on C8 equatorial; C11 on C12 axial; N16 on C15 axial; hydrogen bond N5-H···O17 1.99 Å", "delta_e_kcal_per_mol": 1.99}